Calculated conformers (isolated molecules, atoms numbered as in the SMILES, hydrogens last, ±0.4 kJ/mol):

**NC(=O)C[C@@H](OCc1nnno1)c1ncsn1**

| conformer | shape | relative energy (kJ/mol) |
| --- | --- | --- |
| 1 | H18-N1-C2-O3 -167°; N1-C2-C4-C5 -129°; C2-C4-C5-O6 63°; C4-C5-O6-C7 -179°; C5-O6-C7-C8 -90° | 0.00 |
| 2 | H18-N1-C2-O3 162°; N1-C2-C4-C5 111°; C2-C4-C5-O6 174°; C4-C5-O6-C7 -167°; C5-O6-C7-C8 -88° | 3.90 |
| 3 | H18-N1-C2-O3 161°; N1-C2-C4-C5 63°; C2-C4-C5-O6 -70°; C4-C5-O6-C7 -172°; C5-O6-C7-C8 -88°; hydrogen bond N1-H···O6 2.15 Å | 5.40 |
| 4 | H18-N1-C2-O3 7°; N1-C2-C4-C5 154°; C2-C4-C5-O6 173°; C4-C5-O6-C7 -160°; C5-O6-C7-C8 170° | 7.08 |
| 5 | H18-N1-C2-O3 9°; N1-C2-C4-C5 122°; C2-C4-C5-O6 175°; C4-C5-O6-C7 -163°; C5-O6-C7-C8 -180° | 8.34 |

**CC(C)[C@@H](O)CC(=O)CCc1ccccc1**

| conformer | shape | relative energy (kJ/mol) |
| --- | --- | --- |
| 1 | C1-C2-C4-O5 56°; C2-C4-O5-H25 -176°; C2-C4-C6-C7 178°; C4-C6-C7-O8 10°; C6-C7-C9-C10 104°; hydrogen bond O5-H···O8 2.05 Å | 0.00 |
| 2 | C1-C2-C4-O5 63°; C2-C4-O5-H25 -173°; C2-C4-C6-C7 175°; C4-C6-C7-O8 12°; C6-C7-C9-C10 -176°; hydrogen bond O5-H···O8 2.08 Å | 6.05 |
| 3 | C1-C2-C4-O5 65°; C2-C4-O5-H25 -175°; C2-C4-C6-C7 176°; C4-C6-C7-O8 12°; C6-C7-C9-C10 100°; hydrogen bond O5-H···O8 2.06 Å | 10.00 |
| 4 | C1-C2-C4-O5 -59°; C2-C4-O5-H25 -171°; C2-C4-C6-C7 178°; C4-C6-C7-O8 1°; C6-C7-C9-C10 -91°; hydrogen bond O5-H···O8 2.10 Å | 10.43 |
| 5 | C1-C2-C4-O5 -60°; C2-C4-O5-H25 -175°; C2-C4-C6-C7 173°; C4-C6-C7-O8 18°; C6-C7-C9-C10 51°; hydrogen bond O5-H···O8 2.05 Å | 10.46 |

**C=C(C)/C=C\[C@@H](O)C=O**

| conformer | shape | relative energy (kJ/mol) |
| --- | --- | --- |
| 1 | C1-C2-C4-C5 49°; C4-C5-C6-O7 133°; C5-C6-O7-H18 122°; C5-C6-C8-O9 -120°; hydrogen bond O7-H···O9 2.03 Å | 0.00 |
| 2 | C1-C2-C4-C5 177°; C4-C5-C6-O7 147°; C5-C6-O7-H18 120°; C5-C6-C8-O9 -119°; hydrogen bond O7-H···O9 2.03 Å | 2.60 |
| 3 | C1-C2-C4-C5 -45°; C4-C5-C6-O7 98°; C5-C6-O7-H18 125°; C5-C6-C8-O9 -124°; hydrogen bond O7-H···O9 2.04 Å | 2.93 |
| 4 | C1-C2-C4-C5 47°; C4-C5-C6-O7 -93°; C5-C6-O7-H18 148°; C5-C6-C8-O9 -144°; hydrogen bond O7-H···O9 2.08 Å | 9.17 |

**C=C[C@@H](N/C=C/CCO)c1ccncc1**

| conformer | shape | relative energy (kJ/mol) |
| --- | --- | --- |
| 1 | C1-C2-C3-N4 12°; C2-C3-N4-C5 -176°; C3-N4-C5-C6 14°; C5-C6-C7-C8 109°; C6-C7-C8-O9 -60° | 0.00 |
| 2 | C1-C2-C3-N4 120°; C2-C3-N4-C5 -173°; C3-N4-C5-C6 145°; C5-C6-C7-C8 111°; C6-C7-C8-O9 -62° | 2.96 |
| 3 | C1-C2-C3-N4 119°; C2-C3-N4-C5 -164°; C3-N4-C5-C6 -13°; C5-C6-C7-C8 121°; C6-C7-C8-O9 63° | 3.38 |
| 4 | C1-C2-C3-N4 9°; C2-C3-N4-C5 -170°; C3-N4-C5-C6 20°; C5-C6-C7-C8 120°; C6-C7-C8-O9 61° | 9.23 |
| 5 | C1-C2-C3-N4 121°; C2-C3-N4-C5 -173°; C3-N4-C5-C6 141°; C5-C6-C7-C8 123°; C6-C7-C8-O9 63° | 9.28 |

**C=C[C@@H](N/C=C\CCO)c1ccncc1**

| conformer | shape | relative energy (kJ/mol) |
| --- | --- | --- |
| 1 | C1-C2-C3-N4 -3°; C2-C3-N4-C5 -71°; C3-N4-C5-C6 149°; C5-C6-C7-C8 86°; C6-C7-C8-O9 -63° | 0.00 |
| 2 | C1-C2-C3-N4 -11°; C2-C3-N4-C5 -177°; C3-N4-C5-C6 148°; C5-C6-C7-C8 78°; C6-C7-C8-O9 59° | 6.68 |
| 3 | C1-C2-C3-N4 -4°; C2-C3-N4-C5 -174°; C3-N4-C5-C6 161°; C5-C6-C7-C8 17°; C6-C7-C8-O9 -74°; hydrogen bond N4-H···O9 1.92 Å | 7.38 |
| 4 | C1-C2-C3-N4 118°; C2-C3-N4-C5 -174°; C3-N4-C5-C6 145°; C5-C6-C7-C8 91°; C6-C7-C8-O9 176° | 8.10 |
| 5 | C1-C2-C3-N4 -3°; C2-C3-N4-C5 -72°; C3-N4-C5-C6 162°; C5-C6-C7-C8 12°; C6-C7-C8-O9 -71°; hydrogen bond N4-H···O9 1.92 Å | 9.13 |

**C=CO[C@@H](C#N)/C=C/C1CCC1**

| conformer | shape | relative energy (kJ/mol) |
| --- | --- | --- |
| 1 | C1-C2-O3-C4 -2°; C2-O3-C4-C5 71°; O3-C4-C7-C8 122°; C7-C8-C9-C10 -128° | 0.00 |
| 2 | C1-C2-O3-C4 -4°; C2-O3-C4-C5 72°; O3-C4-C7-C8 2°; C7-C8-C9-C10 128° | 2.16 |
| 3 | C1-C2-O3-C4 1°; C2-O3-C4-C5 160°; O3-C4-C7-C8 130°; C7-C8-C9-C10 -128° | 4.51 |
| 4 | C1-C2-O3-C4 2°; C2-O3-C4-C5 156°; O3-C4-C7-C8 -122°; C7-C8-C9-C10 -128° | 4.72 |
| 5 | C1-C2-O3-C4 1°; C2-O3-C4-C5 160°; O3-C4-C7-C8 128°; C7-C8-C9-C10 -49° | 12.40 |